Computed positions (Å) and forces (kcal/mol/Å, ±0.2), distorted molecules. Atoms in the order of the SMILES, hydrogens last

# O=C(Cc1ccc(Cl)cc1)O/N=C\Cl

Energy above the relaxed shape: 44.3 kcal/mol

atom x y z Fx Fy Fz
O1 -1.054 1.623 2.245 -112.8 11.6 150.9
C2 -0.425 1.593 1.328 135.1 -28.2 -151.3
C3 0.975 0.882 1.190 -4.2 48.7 67.7
C4 0.856 -0.404 0.542 -12.7 -81.3 -11.6
C5 0.927 -0.464 -0.865 -20.7 -105.3 99.1
C6 0.777 -1.664 -1.473 0.8 -28.8 -57.9
C7 0.523 -2.792 -0.697 9.1 -53.0 -158.5
Cl8 0.364 -4.398 -1.530 1.5 24.1 1.9
C9 0.427 -2.863 0.567 4.2 95.9 128.6
C10 0.588 -1.644 1.258 8.1 72.0 -47.3
O11 -0.755 2.120 0.064 45.3 -25.1 14.2
N12 -1.958 2.682 0.063 -43.6 32.5 -34.8
C13 -2.260 3.126 -1.110 5.3 -10.5 16.7
Cl14 -1.254 2.951 -2.526 -12.0 4.4 12.8
H15 1.348 0.773 2.289 -14.2 6.2 -44.9
H16 1.635 1.581 0.659 -1.5 -8.1 2.3
H17 1.118 0.330 -1.358 27.9 124.6 -79.9
H18 0.870 -1.788 -2.605 -4.5 5.0 42.3
H19 0.171 -3.619 1.178 -15.8 -70.4 28.7
H20 0.385 -1.469 2.280 0.7 -13.6 26.1
H21 -3.221 3.611 -1.215 4.0 -0.7 -5.0

# C=CC/C=C\OCOc1ccccc1

Energy above the relaxed shape: 107.6 kcal/mol

atom x y z Fx Fy Fz
C1 0.703 0.901 2.266 107.0 -106.9 246.3
C2 -0.206 0.112 2.806 -39.7 26.9 -43.2
C3 -1.506 0.004 2.048 6.9 -75.3 -68.0
C4 -1.634 -1.594 1.592 6.4 97.1 179.2
C5 -1.837 -2.084 0.475 -22.9 -28.1 -186.7
O6 -2.054 -1.247 -0.723 -20.7 10.3 58.6
C7 -1.310 -1.573 -1.813 29.9 30.0 60.7
O8 0.084 -1.368 -1.431 -75.5 -170.2 -26.8
C9 0.638 -0.286 -1.440 101.8 227.2 22.4
C10 2.086 -0.205 -1.112 -49.9 46.1 -62.7
C11 2.724 1.084 -1.248 -102.6 -27.5 37.9
C12 2.002 2.296 -1.168 67.2 -22.7 -22.1
C13 0.687 2.200 -1.360 -92.7 44.7 -24.6
C14 -0.037 1.080 -1.576 59.2 -135.6 21.9
H15 0.763 1.374 1.467 0.9 93.5 -165.2
H16 1.775 0.883 3.010 -68.0 11.3 -58.3
H17 -0.137 -0.353 3.770 5.4 -4.3 3.3
H18 -1.557 0.539 1.013 3.9 -9.0 52.9
H19 -2.346 0.139 2.693 -17.2 11.9 3.2
H20 -1.716 -2.237 2.498 11.6 4.6 -22.0
H21 -1.877 -3.109 0.145 -2.2 -8.3 11.5
H22 -1.456 -2.595 -1.946 11.4 -40.8 -27.4
H23 -1.579 -0.897 -2.582 -4.0 6.7 -24.3
H24 2.658 -1.097 -1.260 7.1 -10.8 12.6
H25 3.669 1.144 -0.937 93.0 -0.2 9.2
H26 2.573 3.213 -1.209 -6.5 3.1 7.8
H27 -0.070 2.987 -1.493 28.4 19.0 11.3
H28 -1.075 1.061 -1.601 -38.1 7.4 -7.8